Calculated positions (Å), a molecule relaxed and distorted. Atoms in the order of the SMILES, hydrogens last

C[C@H](Cc1ccccc1)OC(=O)C[C@H]1CO1:

Relaxed:
atom x y z
C1 -2.920 1.469 0.943
C2 -1.454 1.224 0.662
C3 -1.017 1.749 -0.697
C4 0.446 1.525 -0.964
C5 0.884 0.351 -1.575
C6 2.241 0.125 -1.781
C7 3.178 1.072 -1.379
C8 2.750 2.246 -0.770
C9 1.392 2.469 -0.564
O10 -1.199 -0.198 0.626
C11 -0.978 -0.801 1.800
O12 -1.035 -0.252 2.872
C13 -0.645 -2.261 1.602
C14 0.259 -2.515 0.429
C15 0.297 -3.826 -0.215
O16 -0.370 -2.722 -0.835
H17 -3.198 1.050 1.907
H18 -3.531 1.014 0.164
H19 -3.121 2.540 0.961
H20 -0.837 1.650 1.453
H21 -1.245 2.817 -0.729
H22 -1.620 1.261 -1.464
H23 0.163 -0.398 -1.874
H24 2.565 -0.790 -2.258
H25 4.232 0.899 -1.544
H26 3.471 2.990 -0.458
H27 1.065 3.386 -0.093
H28 -1.578 -2.807 1.453
H29 -0.187 -2.612 2.525
H30 1.147 -1.894 0.370
H31 1.201 -4.152 -0.712
H32 -0.359 -4.609 0.146

5.811 eV higher:
atom x y z
C1 -2.905 1.493 0.953
C2 -1.513 1.244 0.753
C3 -1.114 1.732 -0.672
C4 0.502 1.485 -0.931
C5 0.918 0.372 -1.515
C6 2.377 0.157 -1.712
C7 3.188 0.967 -1.430
C8 2.779 2.199 -0.771
C9 1.491 2.374 -0.641
O10 -1.343 -0.182 0.644
C11 -0.906 -0.768 1.883
O12 -0.991 -0.307 2.900
C13 -0.507 -2.239 1.519
C14 0.209 -2.489 0.371
C15 0.434 -3.806 -0.294
O16 -0.436 -2.758 -0.927
H17 -3.265 1.033 1.824
H18 -3.540 1.142 0.145
H19 -3.157 2.364 0.936
H20 -0.809 1.614 1.566
H21 -1.295 2.765 -0.670
H22 -1.550 1.131 -1.495
H23 0.059 -0.452 -1.804
H24 2.539 -0.694 -2.311
H25 4.193 0.812 -1.521
H26 3.509 2.884 -0.496
H27 1.083 3.446 -0.166
H28 -1.548 -2.782 1.423
H29 -0.274 -2.793 2.500
H30 1.150 -1.841 0.155
H31 1.304 -4.170 -0.746
H32 -0.307 -4.544 0.110